Computed reaction enthalpies from bond strengths (gas phase, 298.15 K, bond dissociation enthalpies in kcal/mol, ±0.5 kcal/mol)

Brc1cccnc1 + BrBr -> Br + Brc1ccncc1Br; broken H-C in Brc1cccnc1 113.4, Br-Br in BrBr 46.0; formed H-Br in Br 87.2, C-Br in Brc1ccncc1Br 80.7; ΔH 159.4 - 167.9 = -8.5 kcal/mol

Brc1cccnc1Br + CCl -> CBr + Clc1cccnc1Br; broken Br-C in Brc1cccnc1Br 80.7, C-Cl in CCl 83.6; formed Br-C in CBr 70.2, C-Cl in Clc1cccnc1Br 95.5; ΔH 164.3 - 165.7 = -1.4 kcal/mol